Calculated enthalpies of isomers (isolated molecules, 298.15 K):

**C11H13ClN6O3 (±1.3 kJ/mol)**

| isomer | ΔH relative to the lowest isomer listed (kJ/mol) |
| --- | --- |
| N[C@]1(C#Cc2nc[nH]n2)CO[C@H](/C=N\O)[C@H]1/C=N\OCCl | 0 |
| N[C@]1(C#Cc2nc[nH]n2)CO[C@H](/C=N\O)[C@H]1/C=N/OCCl | 1 |
| N[C@]1(C#Cc2nc[nH]n2)CO[C@H](/C=N/O)[C@H]1/C=N/OCCl | 3 |
| N[C@]1(C#Cc2nc[nH]n2)CO[C@H](/C=N/O)[C@@H]1/C=N/OCCl | 10 |

**C10H14N3P (±3 kJ/mol)**

| isomer | ΔH relative to the lowest isomer listed (kJ/mol) |
| --- | --- |
| CP(C)C[C@](N)(C#N)c1ccncc1 | 0 |
| CP(C)[C@@H]1C[C@@H](C#Cn2cnnc2)C1 | 298 |

**C8H14N2O3 (±2 kJ/mol)**

| isomer | ΔH relative to the lowest isomer listed (kJ/mol) |
| --- | --- |
| CNC(=O)[C@H](CNC(C)=O)C(C)=O | 0 |
| CCNC(=O)[C@H](CC=O)NC(C)=O | 20 |
| CC(=O)CCN(C=O)CNC(C)=O | 33 |
| C=C[C@H](CN)C(=O)NCOC(C)=O | 92 |
| CO/C(CC(C)=O)=N/CNC(C)=O | 108 |
| CO/C(CNC(C)=O)=N/CC(C)=O | 119 |
| CO/C(CNC(C)=O)=N/C[C@H]1CO1 | 238 |
| CO/C(CC1CCC1)=N/C[N+](=O)[O-] | 490 |

**C8H11ClOS (±0.9 kJ/mol)**

| isomer | ΔH relative to the lowest isomer listed (kJ/mol) |
| --- | --- |
| C[S@](=O)/C=C/C=C/C=C/CCl | 0 |
| C[S@](=O)/C=C/C=C\C=C\CCl | 5 |
| C[S@](=O)/C=C/C=C/C=C\CCl | 6 |
| C[S@](=O)\C=C/C=C/C=C/CCl | 10 |

**C9H15N (±1.9 kJ/mol)**

| isomer | ΔH relative to the lowest isomer listed (kJ/mol) |
| --- | --- |
| CC(C)[C@H]1CC[C@@H](C#N)C1 | 0 |
| CC[C@H]1CC[C@H](CC#N)C1 | 2 |

**C2H2Cl2 (±0.6 kJ/mol)**

| isomer | ΔH relative to the lowest isomer listed (kJ/mol) |
| --- | --- |
| Cl/C=C\Cl | 0 |
| Cl/C=C/Cl | 3 |

**C16H15ClO (±1.2 kJ/mol)**

| isomer | ΔH relative to the lowest isomer listed (kJ/mol) |
| --- | --- |
| Cc1ccc(C/C(O)=C/c2ccc(Cl)cc2)cc1 | 0 |
| Cc1ccc(C/C(O)=C\c2ccc(Cl)cc2)cc1 | 9 |

**C10H9FO (±2 kJ/mol)**

| isomer | ΔH relative to the lowest isomer listed (kJ/mol) |
| --- | --- |
| CCc1cc2ccc(F)cc2o1 | 0 |
| CCc1ccc2cc(F)oc2c1 | 19 |
| O=Cc1cccc(/C=C/CF)c1 | 61 |
| C=Cc1cccc(C(=O)CF)c1 | 63 |
| O=CC/C=C/c1cccc(F)c1 | 66 |
| CC(=O)c1ccc2c(c1)C[C@H]2F | 86 |
| F/C=C\c1cccc([C@H]2CO2)c1 | 162 |
| C#C[C@H](F)COc1ccccc1 | 218 |